Reaction thermochemistry, computed (gas phase, 298.15 K, ±2 kJ/mol)

{"reaction": "PCS + chlorine (ClCl) -> PC(S)Cl + hydrogen chloride (Cl)", "type": "chlorination of a saturated carbon", "delta_h_kj_per_mol": -111, "gibbs_energy_of_reaction_kj_per_mol": -109}
{"reaction": "PCc1ccco1 + chlorine (ClCl) -> PC(Cl)c1ccco1 + hydrogen chloride (Cl)", "type": "chlorination of a saturated carbon", "delta_h_kj_per_mol": -107, "gibbs_energy_of_reaction_kj_per_mol": -104}
{"reaction": "PCc1ccco1 + methane (C) -> methylphosphine (CP) + 2-methylfuran (Cc1ccco1)", "type": "exchange of groups with methane", "delta_h_kj_per_mol": 7, "gibbs_energy_of_reaction_kj_per_mol": 0}
{"reaction": "PCc1ccco1 + chlorine (ClCl) -> PCc1occc1Cl + hydrogen chloride (Cl)", "type": "chlorination of the aromatic ring", "delta_h_kj_per_mol": -113, "gibbs_energy_of_reaction_kj_per_mol": -111}
{"reaction": "PCc1ccco1 + nitric acid (O[N+](=O)[O-]) -> O=[N+]([O-])c1coc(CP)c1 + water (O)", "type": "nitration of the aromatic ring with nitric acid", "delta_h_kj_per_mol": -115, "gibbs_energy_of_reaction_kj_per_mol": -110}
{"reaction": "PCc1ccncc1 + chlorine (ClCl) -> PC(Cl)c1ccncc1 + hydrogen chloride (Cl)", "type": "chlorination of a saturated carbon", "delta_h_kj_per_mol": -109, "gibbs_energy_of_reaction_kj_per_mol": -105}
{"reaction": "PCc1ccncc1 + methane (C) -> methylphosphine (CP) + Cc1ccncc1", "type": "exchange of groups with methane", "delta_h_kj_per_mol": 10, "gibbs_energy_of_reaction_kj_per_mol": 0}
{"reaction": "PCc1ccncc1 + chlorine (ClCl) -> PCc1ccnc(Cl)c1 + hydrogen chloride (Cl)", "type": "chlorination of the aromatic ring", "delta_h_kj_per_mol": -130, "gibbs_energy_of_reaction_kj_per_mol": -127}
{"reaction": "PCc1ccncc1 + nitric acid (O[N+](=O)[O-]) -> O=[N+]([O-])c1cc(CP)ccn1 + water (O)", "type": "nitration of the aromatic ring with nitric acid", "delta_h_kj_per_mol": -121, "gibbs_energy_of_reaction_kj_per_mol": -115}